# Computed reaction enthalpies from bond strengths (gas phase, 298.15 K, bond dissociation enthalpies in kJ/mol, ±2 kJ/mol)

O=C1CCCN1Cc1ccccc1 + ClCl → O=C1CCCN1CCl + Clc1ccccc1: ΔH -88.8 kJ/mol
  broken: C-C in O=C1CCCN1Cc1ccccc1 402.3, Cl-Cl in ClCl 242.0
  formed: C-Cl in O=C1CCCN1CCl 327.7, C-Cl in Clc1ccccc1 405.4

O=C1CCCN1F + C → CN1CCCC1=O + F: ΔH -230.3 kJ/mol
  broken: N-F in O=C1CCCN1F 294.7, C-H in C 438.0
  formed: N-C in CN1CCCC1=O 392.7, F-H in F 570.3